Tautomeric equilibria (calculated, isolated molecules, 298.15 K, ±1.8 kJ/mol)

tautomer A	tautomer B	ΔH (A to B) (kJ/mol)	ΔG (A to B) (kJ/mol)	B at equilibrium (%)
OC(=NCS)OCc1ccccc1	O=C(NCS)OCc1ccccc1	-82	-84	>99
NC(O)=Cc1cccs1	N=C(O)Cc1cccs1	-31	-31	>99
NC(=O)Cc1cccs1	N=C(O)Cc1cccs1	47	49	<1
CC(C)(C)C1=COC(=Cc2ccccc2)N1	CC(C)(C)c1coc(Cc2ccccc2)n1	-84	-84	>99
[O-][N+](O)=C1C=C(O)N(O)C1	O=C1CC([N+](=O)[O-])CN1O	-108	-107	>99
O=C1CC(=[N+]([O-])O)CN1O	O=C1CC([N+](=O)[O-])CN1O	-43	-41	>99
O=[N+]([O-])C1C=C(O)N(O)C1	O=C1CC([N+](=O)[O-])CN1O	-78	-79	>99
O=C1COC=C1C1CC1	Oc1cocc1C1CC1	25	24	<1
N=C(O)C1CCN(c2ccccc2)C1	NC(=O)C1CCN(c2ccccc2)C1	-50	-51	>99
NC(O)=C1CCN(c2ccccc2)C1	NC(=O)C1CCN(c2ccccc2)C1	-101	-98	>99
COC(O)=CC(N)CS	COC(=O)CC(N)CS	-92	-96	>99
ON=C(O)CC1CCC1	O=C(CC1CCC1)NO	-6	-6	91
ONC(O)=CC1CCC1	O=C(CC1CCC1)NO	-98	-97	>99
O=NC(O)CC1CCC1	O=C(CC1CCC1)NO	-103	-102	>99